# Reaction energies (computed, gas phase, 298.15 K, ±2 kJ/mol)

reaction: heat of reaction (kJ/mol)
FC(F)(F)CCCBr + C → CCCCBr + FC(F)F: 41
FC(F)(F)CCCBr + Cl → FC(F)(F)CCCCl + Br: 9
FC(F)(F)CCCBr + C → CCBr + CCC(F)(F)F: 8
FC(F)(F)CCCBr + ClCl → FC(F)(F)CCC(Cl)Br + Cl: -110
FC(F)(F)CCCBr + ClCl → FC(F)(F)C(Cl)CCBr + Cl: -107
FC(F)(F)CCCBr → C=CCC(F)(F)F + Br: 73
FC(F)(F)CCCBr + N → NCCCC(F)(F)F + Br: 20
CCC1CCCOCC1 + ClCl → CCC1CCOC(Cl)CC1 + Cl: -150
CCC1CCCOCC1 + C → CC + CC1CCCOCC1: 12
CCC1CCCOCC1 + ClCl → CCC1CCOCC(Cl)C1 + Cl: -132
NCCCOC(F)(F)F + C → CCCN + COC(F)(F)F: 27
NCCCOC(F)(F)F + ClCl → NC(Cl)CCOC(F)(F)F + Cl: -148
NCCCOC(F)(F)F + C → CCN + CCOC(F)(F)F: 13
NCCCOC(F)(F)F + ClCl → NCC(Cl)COC(F)(F)F + Cl: -126
CC1CCN(S)C1 + ClCl → SN1CCC(CCl)C1 + Cl: -121
CC1CCN(S)C1 + ClCl → CC1CCN(S)C1Cl + Cl: -150
C1CSC2NCCC2C1 + ClCl → ClC1CCSC2NCCC12 + Cl: -134
C1CSC2NCCC2C1 + ClCl → ClC1CCC2CCNC2S1 + Cl: -119
C1CSC2NCCC2C1 + OO → O=S1CCCC2CCNC21 + O: -218
O=C(O)C1(F)CO1 → FC1CO1 + O=C=O: -43
O=C(O)C1(F)CO1 + C → CC1(F)CO1 + O=CO: -5
O=C(O)C1(F)CO1 + CN → CNC(=O)C1(F)CO1 + O: -49
O=C(O)C1(F)CO1 + O → O=C(O)C(O)(F)CO: -121
O=C(O)C1(F)CO1 + ClCl → O=C(O)C1(F)OC1Cl + Cl: -114
O=C(O)C1(F)CO1 + CO → COC(=O)C1(F)CO1 + O: -24
CC(C)(C)c1cccs1 + C → CC(C)C + Cc1cccs1: 19
CC(C)(C)c1cccs1 + O[N+](=O)[O-] → CC(C)(C)c1cc([N+](=O)[O-])cs1 + O: -125
CC(C)(C)c1cccs1 + ClCl → CC(C)(CCl)c1cccs1 + Cl: -119
CC(C)(C)c1cccs1 + O[N+](=O)[O-] → CC(C)(C)c1sccc1[N+](=O)[O-] + O: -107
CC(C)(C)c1cccs1 + ClCl → CC(C)(C)c1sccc1Cl + Cl: -114
CC(C)(C)c1cccs1 + ClCl → CC(C)(C)c1cc(Cl)cs1 + Cl: -118
CP(C)COB(O)O + ClCl → CP(C)C(Cl)OB(O)O + Cl: -126
CP(C)COB(O)O + ClCl → CP(CCl)COB(O)O + Cl: -107
CCCN=CCC(C)C + C → C=NCCC + CCC(C)C: 36
CCCN=CCC(C)C + ClCl → CC(C)CC=NCC(C)Cl + Cl: -134
CCCN=CCC(C)C + ClCl → CCCN=CCC(C)(C)Cl + Cl: -142
CCCN=CCC(C)C + [H][H] → CCCNCCC(C)C: -76
CC(=O)ONCO → CC(=O)ONC=O + [H][H]: 46
CC(=O)ONCO + C → CC + O=CONCO: 44
CC(=O)ONCO + ClCl → CC(=O)ONC(O)Cl + Cl: -133
CC(=O)ONCO + ClCl → O=C(CCl)ONCO + Cl: -93
O=C(O)CC(=O)OO + CSC → O=C(O)CC(=O)O + CS(C)=O: -204
O=C(O)CC(=O)OO + CN → CNC(=O)CC(=O)OO + O: -41
O=C(O)CC(=O)OO + ClCl → O=C(O)C(Cl)C(=O)OO + Cl: -84
O=C(O)CC(=O)OO → CC(=O)OO + O=C=O: -50
O=C(O)CC(=O)OO + CO → COC(=O)CC(=O)OO + O: -23
O=C(O)CC(=O)OO + C → CC(=O)O + CC(=O)OO: -12
O=C(O)CC(=O)OO + C → CCC(=O)O + O=COO: 23
O=C(O)CC(=O)OO + [H][H] → O=C(O)CC(=O)O + O: -332
O=CC1CCOC1 + NO → ON=CC1CCOC1 + O: -54
O=CC1CCOC1 + CN → CN=CC1CCOC1 + O: -22
O=CC1CCOC1 + O → OC(O)C1CCOC1: -40
O=CC1CCOC1 + C#N → N#CC(O)C1CCOC1: -64
O=CC1CCOC1 + OO → O=C(O)C1CCOC1 + O: -371
O=CC1CCOC1 + [H][H] → OCC1CCOC1: -77
O=CC1CCOC1 + ClCl → O=CC1COCC1Cl + Cl: -123
O=CC1CCOC1 + CO → COC(O)C1CCOC1: -53